# Conformers (computed, isolated molecules, atoms numbered as in the SMILES, hydrogens last, ±0.4 kJ/mol)

## FC(F)(F)c1csc(CS)n1

| conformer | shape | relative energy (kJ/mol) |
| --- | --- | --- |
| 1 | F1-C2-C5-C6 -118°; S7-C8-C9-S10 -95°; C8-C9-S10-H15 -59° | 0.00 |
| 2 | F1-C2-C5-C6 -1°; S7-C8-C9-S10 -85°; C8-C9-S10-H15 68° | 4.14 |
| 3 | F1-C2-C5-C6 -1°; S7-C8-C9-S10 -41°; C8-C9-S10-H15 157° | 5.55 |

## O=C(O)Cc1ccc(S)o1

| conformer | shape | relative energy (kJ/mol) |
| --- | --- | --- |
| 1 | O1-C2-O3-H11 0°; O1-C2-C4-C5 11°; C2-C4-C5-C6 -107°; C7-C8-S9-H16 111° | 0.00 |
| 2 | O1-C2-O3-H11 0°; O1-C2-C4-C5 142°; C2-C4-C5-C6 115°; C7-C8-S9-H16 -111° | 1.99 |
| 3 | O1-C2-O3-H11 0°; O1-C2-C4-C5 13°; C2-C4-C5-C6 -107°; C7-C8-S9-H16 4° | 9.19 |
| 4 | O1-C2-O3-H11 -178°; O1-C2-C4-C5 141°; C2-C4-C5-C6 -113°; C7-C8-S9-H16 -109° | 9.94 |
| 5 | O1-C2-O3-H11 -177°; O1-C2-C4-C5 138°; C2-C4-C5-C6 -114°; C7-C8-S9-H16 105° | 10.33 |

## COCCCC(F)(F)F

| conformer | shape | relative energy (kJ/mol) |
| --- | --- | --- |
| 1 | C1-O2-C3-C4 -179°; O2-C3-C4-C5 -60°; C3-C4-C5-C6 -177°; C4-C5-C6-F7 60° | 0.00 |
| 2 | C1-O2-C3-C4 -177°; O2-C3-C4-C5 57°; C3-C4-C5-C6 68°; C4-C5-C6-F7 171° | 2.84 |
| 3 | C1-O2-C3-C4 180°; O2-C3-C4-C5 180°; C3-C4-C5-C6 179°; C4-C5-C6-F7 -60° | 4.45 |
| 4 | C1-O2-C3-C4 72°; O2-C3-C4-C5 56°; C3-C4-C5-C6 -177°; C4-C5-C6-F7 60° | 4.70 |
| 5 | C1-O2-C3-C4 -178°; O2-C3-C4-C5 -169°; C3-C4-C5-C6 -65°; C4-C5-C6-F7 -51° | 6.97 |

## O=C(CCl)OO

| conformer | shape | relative energy (kJ/mol) |
| --- | --- | --- |
| 1 | O1-C2-C3-Cl4 76°; O1-C2-O5-O6 -1°; C2-O5-O6-H9 0°; hydrogen bond O6-H···O1 1.86 Å | 0.00 |
| 2 | O1-C2-C3-Cl4 -12°; O1-C2-O5-O6 -1°; C2-O5-O6-H9 2°; hydrogen bond O6-H···O1 1.87 Å | 0.23 |
| 3 | O1-C2-C3-Cl4 -124°; O1-C2-O5-O6 1°; C2-O5-O6-H9 -1°; hydrogen bond O6-H···O1 1.86 Å | 1.99 |
| 4 | O1-C2-C3-Cl4 -110°; O1-C2-O5-O6 -173°; C2-O5-O6-H9 -99° | 18.84 |
| 5 | O1-C2-C3-Cl4 -1°; O1-C2-O5-O6 179°; C2-O5-O6-H9 136° | 21.30 |

## CNc1nc([Si](C)(C)COC)cc2cc(C(=O)O)ccc12

| conformer | shape | relative energy (kJ/mol) |
| --- | --- | --- |
| 1 | C1-N2-C3-N4 -10°; N4-C5-Si6-C7 -72°; C5-Si6-C9-O10 64°; Si6-C9-O10-C11 178°; C14-C15-C16-O17 -179° | 0.00 |
| 2 | C1-N2-C3-N4 9°; N4-C5-Si6-C7 -176°; C5-Si6-C9-O10 178°; Si6-C9-O10-C11 -179°; C14-C15-C16-O17 -1° | 0.45 |
| 3 | C1-N2-C3-N4 -10°; N4-C5-Si6-C7 -73°; C5-Si6-C9-O10 64°; Si6-C9-O10-C11 180°; C14-C15-C16-O17 0° | 1.15 |
| 4 | C1-N2-C3-N4 -10°; N4-C5-Si6-C7 179°; C5-Si6-C9-O10 66°; Si6-C9-O10-C11 -177°; C14-C15-C16-O17 0° | 1.74 |

## C=Cc1cccc(NCC#N)c1

| conformer | shape | relative energy (kJ/mol) |
| --- | --- | --- |
| 1 | C1-C2-C3-C4 -159°; C6-C7-N8-C9 166°; C7-N8-C9-C10 -60° | 0.00 |
| 2 | C1-C2-C3-C4 -6°; C6-C7-N8-C9 -16°; C7-N8-C9-C10 -63° | 0.78 |
| 3 | C1-C2-C3-C4 16°; C6-C7-N8-C9 166°; C7-N8-C9-C10 -61° | 1.01 |
| 4 | C1-C2-C3-C4 -167°; C6-C7-N8-C9 -17°; C7-N8-C9-C10 -61° | 1.22 |
| 5 | C1-C2-C3-C4 167°; C6-C7-N8-C9 -18°; C7-N8-C9-C10 -62° | 1.25 |